## Calculated enthalpies of homolysis (isolated molecules, 298.15 K, machine-learned potential, ±2 kJ/mol)

### BrCNCCc1ccccc1

{"bond": "C-Br", "radicals_formed": "bromine atom ([Br]) + [CH2]NCCc1ccccc1", "enthalpy_of_homolysis_kj_per_mol": 287}
{"bond": "C-C", "radicals_formed": "[CH2]NCBr + benzyl radical ([CH2]c1ccccc1)", "enthalpy_of_homolysis_kj_per_mol": 305}
{"bond": "C-N", "radicals_formed": "[CH2]Br + [NH]CCc1ccccc1", "enthalpy_of_homolysis_kj_per_mol": 373}
{"bond": "C-H", "radicals_formed": "BrCNC[CH]c1ccccc1 + hydrogen atom ([H])", "enthalpy_of_homolysis_kj_per_mol": 373}
{"bond": "C-N", "radicals_formed": "[NH]CBr + [CH2]Cc1ccccc1", "enthalpy_of_homolysis_kj_per_mol": 375}
{"bond": "C-H", "radicals_formed": "BrCN[CH]Cc1ccccc1 + hydrogen atom ([H])", "enthalpy_of_homolysis_kj_per_mol": 390}
{"bond": "C-H", "radicals_formed": "Br[CH]NCCc1ccccc1 + hydrogen atom ([H])", "enthalpy_of_homolysis_kj_per_mol": 408}
{"bond": "N-H", "radicals_formed": "BrC[N]CCc1ccccc1 + hydrogen atom ([H])", "enthalpy_of_homolysis_kj_per_mol": 420}
{"bond": "C-C", "radicals_formed": "[CH2]CNCBr + phenyl radical ([c]1ccccc1)", "enthalpy_of_homolysis_kj_per_mol": 435}
{"bond": "C-H", "radicals_formed": "BrCNCCc1c[c]ccc1 + hydrogen atom ([H])", "enthalpy_of_homolysis_kj_per_mol": 471}
{"bond": "C-H", "radicals_formed": "BrCNCCc1[c]cccc1 + hydrogen atom ([H])", "enthalpy_of_homolysis_kj_per_mol": 472}
{"bond": "C-H", "radicals_formed": "BrCNCCc1cc[c]cc1 + hydrogen atom ([H])", "enthalpy_of_homolysis_kj_per_mol": 473}

### CC(=O)OC(CC(C)(C)C)C(C)(C)C

{"bond": "C-C", "radicals_formed": "CC(=O)O[CH]CC(C)(C)C + tert-butyl radical (C[C](C)C)", "enthalpy_of_homolysis_kj_per_mol": 353}
{"bond": "C-C", "radicals_formed": "C[C](C)CC(OC(C)=O)C(C)(C)C + methyl radical ([CH3])", "enthalpy_of_homolysis_kj_per_mol": 358}
{"bond": "C-C", "radicals_formed": "[CH2]C(OC(C)=O)C(C)(C)C + tert-butyl radical (C[C](C)C)", "enthalpy_of_homolysis_kj_per_mol": 361}
{"bond": "C-C", "radicals_formed": "C[C](C)C(CC(C)(C)C)OC(C)=O + methyl radical ([CH3])", "enthalpy_of_homolysis_kj_per_mol": 365}
{"bond": "C-C", "radicals_formed": "CC(=O)O[CH]C(C)(C)C + [CH2]C(C)(C)C", "enthalpy_of_homolysis_kj_per_mol": 368}
{"bond": "C-O", "radicals_formed": "CC([O])=O + CC(C)(C)[CH]CC(C)(C)C", "enthalpy_of_homolysis_kj_per_mol": 374}
{"bond": "C-C", "radicals_formed": "methyl radical ([CH3]) + CC(C)(C)CC(O[C]=O)C(C)(C)C", "enthalpy_of_homolysis_kj_per_mol": 392}
{"bond": "C-H", "radicals_formed": "[CH2]C(=O)OC(CC(C)(C)C)C(C)(C)C + hydrogen atom ([H])", "enthalpy_of_homolysis_kj_per_mol": 412}
{"bond": "C-H", "radicals_formed": "CC(=O)OC([CH]C(C)(C)C)C(C)(C)C + hydrogen atom ([H])", "enthalpy_of_homolysis_kj_per_mol": 413}
{"bond": "C-H", "radicals_formed": "CC(=O)O[C](CC(C)(C)C)C(C)(C)C + hydrogen atom ([H])", "enthalpy_of_homolysis_kj_per_mol": 415}
{"bond": "C-O", "radicals_formed": "acetyl radical (C[C]=O) + CC(C)(C)CC([O])C(C)(C)C", "enthalpy_of_homolysis_kj_per_mol": 420}
{"bond": "C-H", "radicals_formed": "[CH2]C(C)(C)C(CC(C)(C)C)OC(C)=O + hydrogen atom ([H])", "enthalpy_of_homolysis_kj_per_mol": 425}
{"bond": "C-H", "radicals_formed": "[CH2]C(C)(C)CC(OC(C)=O)C(C)(C)C + hydrogen atom ([H])", "enthalpy_of_homolysis_kj_per_mol": 426}

### CC(=O)COC(=O)Cc1ccccc1

{"bond": "C-C", "radicals_formed": "acetyl radical (C[C]=O) + [CH2]OC(=O)Cc1ccccc1", "enthalpy_of_homolysis_kj_per_mol": 346}
{"bond": "C-O", "radicals_formed": "[CH2]C(C)=O + [O]C(=O)Cc1ccccc1", "enthalpy_of_homolysis_kj_per_mol": 347}
{"bond": "C-C", "radicals_formed": "CC(=O)CO[C]=O + benzyl radical ([CH2]c1ccccc1)", "enthalpy_of_homolysis_kj_per_mol": 348}
{"bond": "C-H", "radicals_formed": "CC(=O)COC(=O)[CH]c1ccccc1 + hydrogen atom ([H])", "enthalpy_of_homolysis_kj_per_mol": 357}
{"bond": "C-C", "radicals_formed": "methyl radical ([CH3]) + O=[C]COC(=O)Cc1ccccc1", "enthalpy_of_homolysis_kj_per_mol": 362}
{"bond": "C-H", "radicals_formed": "CC(=O)[CH]OC(=O)Cc1ccccc1 + hydrogen atom ([H])", "enthalpy_of_homolysis_kj_per_mol": 378}
{"bond": "C-H", "radicals_formed": "[CH2]C(=O)COC(=O)Cc1ccccc1 + hydrogen atom ([H])", "enthalpy_of_homolysis_kj_per_mol": 402}
{"bond": "C-C", "radicals_formed": "[CH2]C(=O)OCC(C)=O + phenyl radical ([c]1ccccc1)", "enthalpy_of_homolysis_kj_per_mol": 415}
{"bond": "C-O", "radicals_formed": "CC(=O)C[O] + O=[C]Cc1ccccc1", "enthalpy_of_homolysis_kj_per_mol": 418}
{"bond": "C-H", "radicals_formed": "CC(=O)COC(=O)Cc1c[c]ccc1 + hydrogen atom ([H])", "enthalpy_of_homolysis_kj_per_mol": 472}
{"bond": "C-H", "radicals_formed": "CC(=O)COC(=O)Cc1cc[c]cc1 + hydrogen atom ([H])", "enthalpy_of_homolysis_kj_per_mol": 473}
{"bond": "C-H", "radicals_formed": "CC(=O)COC(=O)Cc1[c]cccc1 + hydrogen atom ([H])", "enthalpy_of_homolysis_kj_per_mol": 474}